# Bond lengths and angles (calculated, gas phase, atoms numbered as in the SMILES, hydrogens last)

## C=CC[C@@H]1CC[C@@H](CC(=O)O)C1

{"bond": "C1=C2", "length_angstrom": 1.332}
{"bond": "C2-C3", "length_angstrom": 1.496}
{"bond": "C3-C4", "length_angstrom": 1.526}
{"bond": "C4-C5", "length_angstrom": 1.532}
{"bond": "C5-C6", "length_angstrom": 1.523}
{"bond": "C6-C7", "length_angstrom": 1.531}
{"bond": "C7-C8", "length_angstrom": 1.516}
{"bond": "C8-C9", "length_angstrom": 1.503}
{"bond": "C9=O10", "length_angstrom": 1.203}
{"bond": "C9-O11", "length_angstrom": 1.351}
{"bond": "C7-C12", "length_angstrom": 1.545}
{"bond": "C12-C4", "length_angstrom": 1.545}

{"angle": "C1-C2-C3", "value_degrees": 124.7}
{"angle": "C2-C3-C4", "value_degrees": 112.7}
{"angle": "C3-C4-C5", "value_degrees": 114.2}
{"angle": "C3-C4-C12", "value_degrees": 113.2}
{"angle": "C5-C4-C12", "value_degrees": 104.4}
{"angle": "C4-C5-C6", "value_degrees": 103.0}
{"angle": "C5-C6-C7", "value_degrees": 103.1}
{"angle": "C6-C7-C8", "value_degrees": 113.1}
{"angle": "C6-C7-C12", "value_degrees": 104.4}
{"angle": "C8-C7-C12", "value_degrees": 114.2}
{"angle": "C7-C8-C9", "value_degrees": 113.1}
{"angle": "C8-C9-O10", "value_degrees": 126.1}
{"angle": "C8-C9-O11", "value_degrees": 111.6}
{"angle": "O10-C9-O11", "value_degrees": 122.3}

## C=CC[C@@H]1CC[C@@H](CC)C1

{"bond": "C1=C2", "length_angstrom": 1.332}
{"bond": "C2-C3", "length_angstrom": 1.496}
{"bond": "C3-C4", "length_angstrom": 1.526}
{"bond": "C4-C5", "length_angstrom": 1.531}
{"bond": "C5-C6", "length_angstrom": 1.523}
{"bond": "C6-C7", "length_angstrom": 1.530}
{"bond": "C7-C8", "length_angstrom": 1.520}
{"bond": "C8-C9", "length_angstrom": 1.522}
{"bond": "C7-C10", "length_angstrom": 1.546}
{"bond": "C10-C4", "length_angstrom": 1.546}

{"angle": "C1-C2-C3", "value_degrees": 124.8}
{"angle": "C2-C3-C4", "value_degrees": 112.6}
{"angle": "C3-C4-C5", "value_degrees": 113.7}
{"angle": "C3-C4-C10", "value_degrees": 113.9}
{"angle": "C5-C4-C10", "value_degrees": 104.6}
{"angle": "C4-C5-C6", "value_degrees": 103.2}
{"angle": "C5-C6-C7", "value_degrees": 103.2}
{"angle": "C6-C7-C8", "value_degrees": 114.2}
{"angle": "C6-C7-C10", "value_degrees": 104.2}
{"angle": "C8-C7-C10", "value_degrees": 114.1}
{"angle": "C7-C8-C9", "value_degrees": 113.0}
{"angle": "C7-C10-C4", "value_degrees": 106.6}

## C=CC[C@@H]1CC[C@H](CCO)C1

{"bond": "C1=C2", "length_angstrom": 1.332}
{"bond": "C2-C3", "length_angstrom": 1.496}
{"bond": "C3-C4", "length_angstrom": 1.525}
{"bond": "C4-C5", "length_angstrom": 1.539}
{"bond": "C5-C6", "length_angstrom": 1.546}
{"bond": "C6-C7", "length_angstrom": 1.540}
{"bond": "C7-C8", "length_angstrom": 1.519}
{"bond": "C8-C9", "length_angstrom": 1.519}
{"bond": "C9-O10", "length_angstrom": 1.422}
{"bond": "C7-C11", "length_angstrom": 1.526}
{"bond": "C11-C4", "length_angstrom": 1.526}

{"angle": "C1-C2-C3", "value_degrees": 124.8}
{"angle": "C2-C3-C4", "value_degrees": 112.6}
{"angle": "C3-C4-C5", "value_degrees": 113.9}
{"angle": "C3-C4-C11", "value_degrees": 114.3}
{"angle": "C5-C4-C11", "value_degrees": 103.3}
{"angle": "C4-C5-C6", "value_degrees": 106.0}
{"angle": "C5-C6-C7", "value_degrees": 106.0}
{"angle": "C6-C7-C8", "value_degrees": 114.1}
{"angle": "C6-C7-C11", "value_degrees": 103.2}
{"angle": "C8-C7-C11", "value_degrees": 114.3}
{"angle": "C7-C8-C9", "value_degrees": 113.6}
{"angle": "C8-C9-O10", "value_degrees": 112.8}
{"angle": "C7-C11-C4", "value_degrees": 103.4}